Calculated bonds broken and formed (isolated molecules, 298.15 K, bond dissociation enthalpies in kcal/mol, ±0.4 kcal/mol)

CC(N)=C=O + F -> NF + CC=C=O; broken N-C in CC(N)=C=O 82.3, F-H in F 136.3; formed N-F in NF 69.7, C-H in CC=C=O 100.7; ΔH 218.6 - 170.4 = 48.2 kcal/mol